## Conformers of C#CC[P@@](CCCc1nccnn1)N(CC(N)=O)c1nnns1 (computed, isolated molecules, atoms numbered as in the SMILES, hydrogens last, ±0.1 kcal/mol)

conformer	shape	ΔE (kcal/mol)
1	C2-C3-P4-C5 -39°; C3-P4-C5-C6 -153°; P4-C5-C6-C7 56°; C5-C6-C7-C8 53°; C6-C7-C8-N9 94°; hydrogen bond N17-H···N20 2.12 Å	0.00
2	C2-C3-P4-C5 -36°; C3-P4-C5-C6 -180°; P4-C5-C6-C7 -174°; C5-C6-C7-C8 -63°; C6-C7-C8-N9 103°; hydrogen bond N17-H···N20 2.10 Å	0.08
3	C2-C3-P4-C5 -171°; C3-P4-C5-C6 -179°; P4-C5-C6-C7 -91°; C5-C6-C7-C8 -71°; C6-C7-C8-N9 93°; hydrogen bond N17-H···N20 2.12 Å	0.65
4	C2-C3-P4-C5 68°; C3-P4-C5-C6 169°; P4-C5-C6-C7 -179°; C5-C6-C7-C8 -60°; C6-C7-C8-N9 101°; hydrogen bond N17-H···N20 2.12 Å	0.77
5	C2-C3-P4-C5 87°; C3-P4-C5-C6 -79°; P4-C5-C6-C7 -177°; C5-C6-C7-C8 -178°; C6-C7-C8-N9 78°; hydrogen bond N17-H···N20 2.18 Å	2.72